# Computed electron affinities of radicals (gas phase, 298.15 K, from a machine-learned potential, ±0.5 kcal/mol)

radical: anion; electron affinity (kcal/mol)
- CC(C)(C)[CH]C(=O)C=CCCN: CC(C)(C)[CH-]C(=O)C=CCCN; 47.8
- CC(C)(C)CC(=O)C=CCC[NH]: CC(C)(C)CC(=O)C=CCC[NH-]; 28.1
- C=CCC([NH])(C#N)Cc1ccc(C)cc1: C=CCC([NH-])(C#N)Cc1ccc(C)cc1; 43.7